Bonds broken and formed, calculated (isolated molecules, 298.15 K, bond dissociation enthalpies in kcal/mol, machine-learned potential, ±0.4 kcal/mol)

CCCC(=O)O + S -> O=C(O)S + CCC; broken C-C in CCCC(=O)O 93.1, S-H in S 90.9; formed C-S in O=C(O)S 78.1, C-H in CCC 101.4; ΔH 184.0 - 179.5 = 4.5 kcal/mol